Bond dissociation enthalpy by substituent (computed, gas phase, 298.15 K, from a machine-learned potential, ±0.4 kcal/mol):

substituent: molecule | product | bond dissociation enthalpy (kcal/mol)
silyl: N=C(O)C[SiH3] | N=C([O])C[SiH3] + [H] | 99.9
hydroxymethyl: N=C(O)CCO | N=C([O])CCO + [H] | 100.2
ethyl: CCCC(=N)O | CCCC(=N)[O] + [H] | 100.2
tert-butyl: CC(C)(C)CC(=N)O | CC(C)(C)CC(=N)[O] + [H] | 100.5
allyl: C=CCCC(=N)O | C=CCCC(=N)[O] + [H] | 100.6
chloromethyl: N=C(O)CCCl | N=C([O])CCCl + [H] | 100.7
propargyl: C#CCCC(=N)O | C#CCCC(=N)[O] + [H] | 100.8
fluoromethyl: N=C(O)CCF | N=C([O])CCF + [H] | 101.0
mercapto: N=C(O)CS | N=C([O])CS + [H] | 101.3
4-(trifluoromethyl)phenyl: N=C(O)Cc1ccc(C(F)(F)F)cc1 | N=C([O])Cc1ccc(C(F)(F)F)cc1 + [H] | 101.8
4-methylphenyl: Cc1ccc(CC(=N)O)cc1 | Cc1ccc(CC(=N)[O])cc1 + [H] | 101.8
2-thienyl: N=C(O)Cc1cccs1 | N=C([O])Cc1cccs1 + [H] | 101.9
methoxymethyl: COCCC(=N)O | COCCC(=N)[O] + [H] | 101.9
cyanomethyl: N#CCCC(=N)O | N#CCCC(=N)[O] + [H] | 102.0
methylsulfinyl: CS(=O)CC(=N)O | CS(=O)CC(=N)[O] + [H] | 102.5
2-furyl: N=C(O)Cc1ccco1 | N=C([O])Cc1ccco1 + [H] | 102.5
aminomethyl: N=C(O)CCN | N=C([O])CCN + [H] | 102.8
propynyl: CC#CCC(=N)O | CC#CCC(=N)[O] + [H] | 103.1
ethynyl: C#CCC(=N)O | C#CCC(=N)[O] + [H] | 103.2
fluoro: N=C(O)CF | N=C([O])CF + [H] | 103.9